Reaction enthalpies from bond strengths (computed, isolated molecules, 298.15 K, bond dissociation enthalpies in kJ/mol, ±2 kJ/mol)

O=CC=CC=CCO + OO -> OC=CCO + O=CC=CO; broken C-C in O=CC=CC=CCO 496, O-O in OO 210; formed C-O in OC=CCO 468, C-O in O=CC=CO 498; ΔH 706 - 966 = -260 kJ/mol

CC12CCSC1OC2N + CCl -> C + CC12CCSC1OC2(N)Cl; broken H-C in CC12CCSC1OC2N 399, C-Cl in CCl 350; formed H-C in C 438, C-Cl in CC12CCSC1OC2(N)Cl 348; ΔH 749 - 786 = -37 kJ/mol